# Computed interaction energies (gas phase, molecules kept rigid in the shapes that they have in contact, zero with the same shapes far apart, ±0.1 kcal/mol)

## CC(=O)CC[SiH3] and ethanol, CCO, Si···O

distance (Å)  energy (kcal/mol)
2.84          -5.5
3.04          -7.1
3.24          -7.5
3.44          -7.2
3.64          -6.6
3.94          -5.4
4.24          -4.3
4.74          -2.6
5.24          -1.6
6.24          -0.5
7.24          -0.2
9.24          0.0

## N/C=C/C=C=O and water, O, N···H

distance (Å)  energy (kcal/mol)
1.61          -1.9
1.81          -5.0
2.01          -5.7
2.21          -5.3
2.41          -4.6
2.71          -3.5
3.01          -2.6
3.51          -1.5
4.01          -1.0
5.01          -0.4
6.01          -0.2
8.01          -0.1

## methyl formate, COC=O and dimethyl ether, COC, C···O

distance (Å)  energy (kcal/mol)
2.46          -1.1
2.66          -3.2
2.86          -3.6
3.06          -3.4
3.26          -2.9
3.56          -2.1
3.86          -1.5
4.36          -0.9
4.86          -0.5
5.86          -0.2
6.86          -0.1
8.86          0.0

## C=C(C)/C=C/Cl and hydrogen bromide, Br, C···Br

distance (Å)  energy (kcal/mol)
3.37          -1.5
3.57          -3.1
3.77          -3.4
3.97          -3.2
4.17          -2.8
4.47          -2.1
4.77          -1.5
5.27          -0.9
5.77          -0.5
6.77          -0.2
7.77          -0.1
9.77          0.0

## N=C(O)CBr and chlorobenzene, Clc1ccccc1, H···Cl

distance (Å)  energy (kcal/mol)
2.00          -2.2
2.20          -4.5
2.40          -5.0
2.60          -4.7
2.80          -4.1
3.10          -3.2
3.40          -2.4
3.90          -1.4
4.40          -0.9
5.40          -0.4
6.40          -0.2
8.40          -0.1

## fluoromethane, CF and aniline, Nc1ccccc1, C···N

distance (Å)  energy (kcal/mol)
2.95          -1.9
3.15          -3.8
3.35          -4.2
3.55          -4.0
3.75          -3.5
4.05          -2.8
4.35          -2.1
4.85          -1.3
5.35          -0.9
6.35          -0.4
7.35          -0.2
9.35          -0.1